**Reaction energies, calculated (gas phase, 298.15 K, ±0.02 to 0.05 eV)**

{"reaction": "CSc1ncc(C(=O)O)cn1 + nitric acid (O[N+](=O)[O-]) → CSc1ncc(C(=O)O)c([N+](=O)[O-])n1 + water (O)", "reaction_enthalpy_ev": -0.938}
{"reaction": "CSc1ncc(C(=O)O)cn1 → CSc1ncccn1 + carbon dioxide (O=C=O)", "reaction_enthalpy_ev": -0.210}
{"reaction": "CSc1ncc(C(=O)O)cn1 + chlorine (ClCl) → O=C(O)c1cnc(SCCl)nc1 + hydrogen chloride (Cl)", "reaction_enthalpy_ev": -1.039}
{"reaction": "CSc1ncc(C(=O)O)cn1 + hydrogen peroxide (OO) → CS(=O)c1ncc(C(=O)O)cn1 + water (O)", "reaction_enthalpy_ev": -1.811}
{"reaction": "CSc1ncc(C(=O)O)cn1 + methanol (CO) → COC(=O)c1cnc(SC)nc1 + water (O)", "reaction_enthalpy_ev": -0.226}
{"reaction": "CSc1ncc(C(=O)O)cn1 + methylamine (CN) → CNC(=O)c1cnc(SC)nc1 + water (O)", "reaction_enthalpy_ev": -0.252}
{"reaction": "CSc1ncc(C(=O)O)cn1 + methane (C) → CSc1ncc(C)cn1 + formic acid (O=CO)", "reaction_enthalpy_ev": 0.389}
{"reaction": "CSc1ncc(C(=O)O)cn1 + chlorine (ClCl) → CSc1ncc(C(=O)O)c(Cl)n1 + hydrogen chloride (Cl)", "reaction_enthalpy_ev": -1.140}
{"reaction": "C#Cc1ccc(C(C)CP(C)C)c(OCBr)n1 + chlorine (ClCl) → C#Cc1nc(OCBr)c(C(C)CP(C)C)cc1Cl + hydrogen chloride (Cl)", "reaction_enthalpy_ev": -1.182}
{"reaction": "C#Cc1ccc(C(C)CP(C)C)c(OCBr)n1 + ammonia (N) → C#Cc1ccc(C(C)CP(C)C)c(OCN)n1 + hydrogen bromide (Br)", "reaction_enthalpy_ev": -0.088}
{"reaction": "C#Cc1ccc(C(C)CP(C)C)c(OCBr)n1 + chlorine (ClCl) → C#Cc1cc(Cl)c(C(C)CP(C)C)c(OCBr)n1 + hydrogen chloride (Cl)", "reaction_enthalpy_ev": -1.135}
{"reaction": "C#Cc1ccc(C(C)CP(C)C)c(OCBr)n1 + chlorine (ClCl) → C#Cc1ccc(C(C)C(Cl)P(C)C)c(OCBr)n1 + hydrogen chloride (Cl)", "reaction_enthalpy_ev": -1.245}
{"reaction": "C#Cc1ccc(C(C)CP(C)C)c(OCBr)n1 + hydrogen ([H][H]) → C=Cc1ccc(C(C)CP(C)C)c(OCBr)n1", "reaction_enthalpy_ev": -1.915}
{"reaction": "C#Cc1ccc(C(C)CP(C)C)c(OCBr)n1 + hydrogen chloride (Cl) → C#Cc1ccc(C(C)CP(C)C)c(OCCl)n1 + hydrogen bromide (Br)", "reaction_enthalpy_ev": 0.090}
{"reaction": "C#Cc1ccc(C(C)CP(C)C)c(OCBr)n1 + nitric acid (O[N+](=O)[O-]) → C#Cc1nc(OCBr)c(C(C)CP(C)C)cc1[N+](=O)[O-] + water (O)", "reaction_enthalpy_ev": -1.045}
{"reaction": "C#Cc1ccc(C(C)CP(C)C)c(OCBr)n1 + methane (C) → C#Cc1ccc(C(C)C)c(OCBr)n1 + CP(C)C", "reaction_enthalpy_ev": 0.132}
{"reaction": "CC(C)(C)c1ccnc(C(F)(F)F)c1 + methane (C) → ethane (CC) + CC(C)c1ccnc(C(F)(F)F)c1", "reaction_enthalpy_ev": 0.144}
{"reaction": "CC(C)(C)c1ccnc(C(F)(F)F)c1 + chlorine (ClCl) → CC(C)(C)c1ccnc(C(F)(F)F)c1Cl + hydrogen chloride (Cl)", "reaction_enthalpy_ev": -0.922}
{"reaction": "CC(C)(C)c1ccnc(C(F)(F)F)c1 + nitric acid (O[N+](=O)[O-]) → CC(C)(C)c1cc([N+](=O)[O-])nc(C(F)(F)F)c1 + water (O)", "reaction_enthalpy_ev": -1.224}
{"reaction": "CC(C)(C)c1ccnc(C(F)(F)F)c1 + chlorine (ClCl) → CC(C)(C)c1cc(Cl)nc(C(F)(F)F)c1 + hydrogen chloride (Cl)", "reaction_enthalpy_ev": -1.347}
{"reaction": "CC(C)(C)c1ccnc(C(F)(F)F)c1 + chlorine (ClCl) → CC(C)(CCl)c1ccnc(C(F)(F)F)c1 + hydrogen chloride (Cl)", "reaction_enthalpy_ev": -1.241}
{"reaction": "CC(C)(C)c1ccnc(C(F)(F)F)c1 + methane (C) → isobutane (CC(C)C) + Cc1ccnc(C(F)(F)F)c1", "reaction_enthalpy_ev": 0.118}
{"reaction": "CC(C)(C)c1ccnc(C(F)(F)F)c1 + nitric acid (O[N+](=O)[O-]) → CC(C)(C)c1cc(C(F)(F)F)ncc1[N+](=O)[O-] + water (O)", "reaction_enthalpy_ev": -0.937}
{"reaction": "O=C(O)c1nc(CO)cs1 → OCc1cscn1 + carbon dioxide (O=C=O)", "reaction_enthalpy_ev": -0.259}
{"reaction": "O=C(O)c1nc(CO)cs1 + chlorine (ClCl) → O=C(O)c1nc(CO)c(Cl)s1 + hydrogen chloride (Cl)", "reaction_enthalpy_ev": -1.022}
{"reaction": "O=C(O)c1nc(CO)cs1 + chlorine (ClCl) → O=C(O)c1nc(C(O)Cl)cs1 + hydrogen chloride (Cl)", "reaction_enthalpy_ev": -1.365}
{"reaction": "O=C(O)c1nc(CO)cs1 + methanol (CO) → COC(=O)c1nc(CO)cs1 + water (O)", "reaction_enthalpy_ev": -0.169}
{"reaction": "O=C(O)c1nc(CO)cs1 + nitric acid (O[N+](=O)[O-]) → O=C(O)c1nc(CO)c([N+](=O)[O-])s1 + water (O)", "reaction_enthalpy_ev": -0.902}
{"reaction": "O=C(O)c1nc(CO)cs1 + methylamine (CN) → CNC(=O)c1nc(CO)cs1 + water (O)", "reaction_enthalpy_ev": -0.467}
{"reaction": "O=C(O)c1nc(CO)cs1 + methane (C) → Cc1nc(CO)cs1 + formic acid (O=CO)", "reaction_enthalpy_ev": 0.239}
{"reaction": "O=C(O)c1nc(CO)cs1 → O=Cc1csc(C(=O)O)n1 + hydrogen ([H][H])", "reaction_enthalpy_ev": 0.738}
{"reaction": "C=CC(N)C(=O)NCS + 1,3-butadiene (C=CC=C) → NC(C(=O)NCS)C1CC=CCC1", "reaction_enthalpy_ev": -1.719}
{"reaction": "C=CC(N)C(=O)NCS + hydrogen ([H][H]) → CCC(N)C(=O)NCS", "reaction_enthalpy_ev": -1.347}
{"reaction": "C=CC(N)C(=O)NCS + hydrogen bromide (Br) → CC(Br)C(N)C(=O)NCS", "reaction_enthalpy_ev": -0.922}
{"reaction": "C=CC(N)C(=O)NCS + chlorine (ClCl) → C=CC(N)(Cl)C(=O)NCS + hydrogen chloride (Cl)", "reaction_enthalpy_ev": -1.319}
{"reaction": "C=CC(N)C(=O)NCS + hydrogen chloride (Cl) → NC(CCCl)C(=O)NCS", "reaction_enthalpy_ev": -0.630}
{"reaction": "C=CC(N)C(=O)NCS + water (O) → CC(O)C(N)C(=O)NCS", "reaction_enthalpy_ev": -0.695}
{"reaction": "C=CC(N)C(=O)NCS + methane (C) → propene (C=CC) + NCC(=O)NCS", "reaction_enthalpy_ev": 0.181}
{"reaction": "C=CC(N)C(=O)NCS + hydrogen bromide (Br) → NC(CCBr)C(=O)NCS", "reaction_enthalpy_ev": -0.807}
{"reaction": "CSCC(CCS(C)(=O)=O)C(C)(C)C + hydrogen peroxide (OO) → CS(=O)CC(CCS(C)(=O)=O)C(C)(C)C + water (O)", "reaction_enthalpy_ev": -2.274}
{"reaction": "CSCC(CCS(C)(=O)=O)C(C)(C)C + methane (C) → CC(C)(C)CCCS(C)(=O)=O + CCSC", "reaction_enthalpy_ev": 0.099}
{"reaction": "CSCC(CCS(C)(=O)=O)C(C)(C)C + chlorine (ClCl) → CSCC(C(Cl)CS(C)(=O)=O)C(C)(C)C + hydrogen chloride (Cl)", "reaction_enthalpy_ev": -1.099}
{"reaction": "CSCC(CCS(C)(=O)=O)C(C)(C)C + chlorine (ClCl) → CSCC(CC(Cl)S(C)(=O)=O)C(C)(C)C + hydrogen chloride (Cl)", "reaction_enthalpy_ev": -1.142}
{"reaction": "CC(=O)OCC(C)Cl + methane (C) → ethane (CC) + CC(Cl)COC=O", "reaction_enthalpy_ev": 0.443}
{"reaction": "CC(=O)OCC(C)Cl + chlorine (ClCl) → CC(=O)OC(Cl)C(C)Cl + hydrogen chloride (Cl)", "reaction_enthalpy_ev": -1.283}
{"reaction": "CC(=O)OCC(C)Cl → CC=COC(C)=O + hydrogen chloride (Cl)", "reaction_enthalpy_ev": 0.646}
{"reaction": "CC(=O)OCC(C)Cl + water (O) → CC(=O)OCC(C)O + hydrogen chloride (Cl)", "reaction_enthalpy_ev": 0.163}
{"reaction": "CC(=O)OCC(C)Cl + water (O) → acetic acid (CC(=O)O) + CC(Cl)CO", "reaction_enthalpy_ev": 0.093}
{"reaction": "CC(=O)OCC(C)Cl + methane (C) → ethane (CC) + CC(=O)OCCCl", "reaction_enthalpy_ev": 0.267}
{"reaction": "CC(=O)OCC(C)Cl → C=CCOC(C)=O + hydrogen chloride (Cl)", "reaction_enthalpy_ev": 0.786}
{"reaction": "CC(=O)OCC(C)Cl + chlorine (ClCl) → CC(Cl)COC(=O)CCl + hydrogen chloride (Cl)", "reaction_enthalpy_ev": -0.990}
{"reaction": "CC(=O)C(O)(C#N)Cc1ccc(C)cc1 + chlorine (ClCl) → CC(=O)C(O)(C#N)Cc1ccc(C)c(Cl)c1 + hydrogen chloride (Cl)", "reaction_enthalpy_ev": -1.307}
{"reaction": "CC(=O)C(O)(C#N)Cc1ccc(C)cc1 + hydroxylamine (NO) → CC(=NO)C(O)(C#N)Cc1ccc(C)cc1 + water (O)", "reaction_enthalpy_ev": -0.455}
{"reaction": "CC(=O)C(O)(C#N)Cc1ccc(C)cc1 + hydrogen ([H][H]) → Cc1ccc(CC(O)(C#N)C(C)O)cc1", "reaction_enthalpy_ev": -0.746}
{"reaction": "CC(=O)C(O)(C#N)Cc1ccc(C)cc1 + methane (C) → hydrogen cyanide (C#N) + CC(=O)C(C)(O)Cc1ccc(C)cc1", "reaction_enthalpy_ev": 0.133}
{"reaction": "CC(=O)C(O)(C#N)Cc1ccc(C)cc1 + methanol (CO) → COC(C)(O)C(O)(C#N)Cc1ccc(C)cc1", "reaction_enthalpy_ev": -0.407}
{"reaction": "CC(=O)C(O)(C#N)Cc1ccc(C)cc1 + chlorine (ClCl) → CC(=O)C(O)(C#N)C(Cl)c1ccc(C)cc1 + hydrogen chloride (Cl)", "reaction_enthalpy_ev": -1.168}
{"reaction": "CC(=O)C(O)(C#N)Cc1ccc(C)cc1 + water (O) → CC(=O)C(O)(Cc1ccc(C)cc1)C(N)=O", "reaction_enthalpy_ev": -1.117}
{"reaction": "CC(=O)C(O)(C#N)Cc1ccc(C)cc1 + nitric acid (O[N+](=O)[O-]) → CC(=O)C(O)(C#N)Cc1ccc(C)cc1[N+](=O)[O-] + water (O)", "reaction_enthalpy_ev": -1.203}
{"reaction": "CS(=O)(=O)c1cc(O)cc(C2CC2)c1 + nitric acid (O[N+](=O)[O-]) → CS(=O)(=O)c1cc(C2CC2)cc(O)c1[N+](=O)[O-] + water (O)", "reaction_enthalpy_ev": -1.095}
{"reaction": "CS(=O)(=O)c1cc(O)cc(C2CC2)c1 + hydrogen ([H][H]) → CC(C)c1cc(O)cc(S(C)(=O)=O)c1", "reaction_enthalpy_ev": -1.584}
{"reaction": "CS(=O)(=O)c1cc(O)cc(C2CC2)c1 + nitric acid (O[N+](=O)[O-]) → CS(=O)(=O)c1cc(O)c([N+](=O)[O-])c(C2CC2)c1 + water (O)", "reaction_enthalpy_ev": -1.174}
{"reaction": "CS(=O)(=O)c1cc(O)cc(C2CC2)c1 + hydrogen ([H][H]) → CCCc1cc(O)cc(S(C)(=O)=O)c1", "reaction_enthalpy_ev": -1.541}
{"reaction": "CS(=O)(=O)c1cc(O)cc(C2CC2)c1 + chlorine (ClCl) → O=S(=O)(CCl)c1cc(O)cc(C2CC2)c1 + hydrogen chloride (Cl)", "reaction_enthalpy_ev": -1.008}
{"reaction": "CS(=O)(=O)c1cc(O)cc(C2CC2)c1 + chlorine (ClCl) → CS(=O)(=O)c1cc(O)cc(C2(Cl)CC2)c1 + hydrogen chloride (Cl)", "reaction_enthalpy_ev": -1.195}
{"reaction": "CS(=O)(=O)c1cc(O)cc(C2CC2)c1 + chlorine (ClCl) → CS(=O)(=O)c1cc(O)c(Cl)c(C2CC2)c1 + hydrogen chloride (Cl)", "reaction_enthalpy_ev": -1.274}
{"reaction": "CS(=O)(=O)c1cc(O)cc(C2CC2)c1 + chlorine (ClCl) → CS(=O)(=O)c1cc(C2CC2)cc(O)c1Cl + hydrogen chloride (Cl)", "reaction_enthalpy_ev": -1.166}
{"reaction": "NCc1nc(C(N)=O)cs1 + chlorine (ClCl) → NCc1nc(C(N)=O)c(Cl)s1 + hydrogen chloride (Cl)", "reaction_enthalpy_ev": -0.957}
{"reaction": "NCc1nc(C(N)=O)cs1 + methane (C) → Cc1csc(CN)n1 + formamide (NC=O)", "reaction_enthalpy_ev": 0.475}
{"reaction": "NCc1nc(C(N)=O)cs1 + nitric acid (O[N+](=O)[O-]) → NCc1nc(C(N)=O)c([N+](=O)[O-])s1 + water (O)", "reaction_enthalpy_ev": -0.700}
{"reaction": "NCc1nc(C(N)=O)cs1 + chlorine (ClCl) → NC(=O)c1csc(C(N)Cl)n1 + hydrogen chloride (Cl)", "reaction_enthalpy_ev": -1.362}
{"reaction": "NCc1nc(C(N)=O)cs1 + water (O) → ammonia (N) + NCc1nc(C(=O)O)cs1", "reaction_enthalpy_ev": 0.172}
{"reaction": "NCc1nc(C(N)=O)cs1 + methane (C) → methylamine (CN) + Cc1nc(C(N)=O)cs1", "reaction_enthalpy_ev": 0.197}
{"reaction": "CC(C)c1ccc2cccc(C(C)C)c2c1 + methane (C) → propane (CCC) + Cc1ccc2cccc(C(C)C)c2c1", "reaction_enthalpy_ev": 0.168}
{"reaction": "CC(C)c1ccc2cccc(C(C)C)c2c1 + nitric acid (O[N+](=O)[O-]) → CC(C)c1cc([N+](=O)[O-])c2cccc(C(C)C)c2c1 + water (O)", "reaction_enthalpy_ev": -1.186}
{"reaction": "CC(C)c1ccc2cccc(C(C)C)c2c1 + chlorine (ClCl) → CC(C)c1ccc2ccc(Cl)c(C(C)C)c2c1 + hydrogen chloride (Cl)", "reaction_enthalpy_ev": -1.145}
{"reaction": "CC(C)c1ccc2cccc(C(C)C)c2c1 + chlorine (ClCl) → CC(C)c1cccc2ccc(C(C)CCl)cc12 + hydrogen chloride (Cl)", "reaction_enthalpy_ev": -1.250}
{"reaction": "CC(C)c1ccc2cccc(C(C)C)c2c1 + nitric acid (O[N+](=O)[O-]) → CC(C)c1ccc2cccc(C(C)C)c2c1[N+](=O)[O-] + water (O)", "reaction_enthalpy_ev": -0.938}
{"reaction": "CC(C)c1ccc2cccc(C(C)C)c2c1 + methane (C) → ethane (CC) + CCc1cccc2ccc(C(C)C)cc12", "reaction_enthalpy_ev": 0.129}
{"reaction": "CC(C)c1ccc2cccc(C(C)C)c2c1 + chlorine (ClCl) → CC(C)c1ccc2cc(Cl)cc(C(C)C)c2c1 + hydrogen chloride (Cl)", "reaction_enthalpy_ev": -1.301}
{"reaction": "CC(C)c1ccc2cccc(C(C)C)c2c1 + chlorine (ClCl) → CC(C)c1ccc2cccc(C(C)(C)Cl)c2c1 + hydrogen chloride (Cl)", "reaction_enthalpy_ev": -1.247}